Relaxed molecules: calculated positions (nm); atoms in no particular order

atom x y z
C1 0.0348 0.0571 -0.0813
C2 0.1395 0.0353 0.1385
H3 -0.1278 -0.1405 0.0255
N4 0.2392 0.0490 0.1954
H5 -0.0603 0.0826 0.1083
O6 -0.2037 0.0711 -0.1041
H7 0.0950 -0.0169 -0.1347
H8 -0.0481 -0.1543 0.1825
C9 0.0144 0.0163 0.0644
H10 0.0898 0.1514 -0.0889
H11 -0.0845 0.0974 -0.2633
C12 -0.0947 0.0761 -0.1555
C13 -0.0335 -0.1283 0.0779
H14 0.0401 -0.1965 0.0356

Bonds of each atom but hydrogen, with their lengths:
C1: H7 0.1093, C9 0.1527, H10 0.1094, C12 0.1505
C2: N4 0.1156, C9 0.1466
N4: C2 0.1156
O6: C12 0.1206
C9: C1 0.1527, C2 0.1466, H5 0.1091, C13 0.1529
C12: C1 0.1505, O6 0.1206, H11 0.1104
C13: H3 0.1086, H8 0.1088, C9 0.1529, H14 0.1089

Double bond: O6=C12
Triple bond: C2#N4

C9 [C@@H]: H5, C2, C1 clockwise seen from C13

SMILES: C[C@@H](C#N)CC=O

Atoms in the order of the SMILES: C13, C9, C2, N4, C1, C12, O6

---

atom x y z
C1 0.0467 0.0081 0.1818
C2 0.2073 -0.0842 0.0112
H3 -0.1379 -0.0787 0.2536
C4 0.2685 0.0395 -0.1864
C5 0.1883 0.1448 -0.1440
H6 0.1807 0.2345 -0.2040
H7 -0.3808 0.0982 -0.1013
C8 -0.3827 -0.0098 -0.0944
H9 -0.3004 -0.1830 -0.0130
C10 -0.0844 -0.0678 0.1578
H11 0.0242 0.1076 0.2205
H12 0.3403 -0.1575 -0.1400
B13 -0.1881 0.0027 0.0642
H14 -0.0636 -0.1700 0.1252
H15 -0.4574 -0.0614 -0.1534
H16 0.2152 -0.1736 0.0718
C17 0.1266 0.0210 0.0550
H18 0.0561 0.2179 0.0084
C19 0.2779 -0.0752 -0.1082
H20 0.1068 -0.0430 0.2573
C21 -0.2948 -0.0746 -0.0160
H22 -0.1902 0.1223 0.0574
H23 0.3235 0.0467 -0.2791
C24 0.1182 0.1355 -0.0242

Bonds of each atom but hydrogen, with their lengths:
C1: C10 0.1534, H11 0.1091, C17 0.1504, H20 0.1092
C2: H16 0.1083, C17 0.1396, C19 0.1390
C4: C5 0.1390, C19 0.1391, H23 0.1080
C5: C4 0.1390, H6 0.1082, C24 0.1391
C8: H7 0.1082, H15 0.1083, C21 0.1344
C10: C1 0.1534, H3 0.1103, B13 0.1565, H14 0.1093
B13: C10 0.1565, C21 0.1542, H22 0.1198
C17: C1 0.1504, C2 0.1396, C24 0.1395
C19: C2 0.1390, C4 0.1391, H12 0.1081
C21: C8 0.1344, H9 0.1086, B13 0.1542
C24: C5 0.1391, C17 0.1395, H18 0.1082

Double bond: C8=C21
Aromatic bonds: C2:C17, C2:C19, C4:C5, C4:C19, C5:C24, C17:C24

SMILES: C=CBCCc1ccccc1

Atoms in the order of the SMILES: C8, C21, B13, C10, C1, C17, C24, C5, C4, C19, C2

---

atom x y z
H1 0.1933 -0.2005 0.1340
H2 -0.1550 0.2317 -0.1510
O3 0.0314 0.1640 0.0102
C4 0.1193 -0.1217 0.1198
C5 -0.0384 -0.0409 -0.0634
H6 0.0280 -0.1526 0.1721
C7 0.0899 -0.1089 -0.0302
H8 -0.1218 -0.0932 -0.1075
H9 -0.2228 0.1971 0.0088
H10 -0.2495 0.0819 -0.1255
C11 -0.1806 0.1530 -0.0809
O12 0.1729 -0.0044 0.1758
N13 -0.0560 0.0864 -0.0428
H14 0.0867 -0.2086 -0.0743
H15 0.1725 -0.0539 -0.0760
H16 0.1302 0.0705 0.1313

Bonds of each atom but hydrogen, with their lengths:
O3: N13 0.1283
C4: H1 0.1090, H6 0.1097, C7 0.1534, O12 0.1406
C5: C7 0.1490, H8 0.1079, N13 0.1302
C7: C4 0.1534, C5 0.1490, H14 0.1091, H15 0.1093
C11: H2 0.1085, H9 0.1085, H10 0.1086, N13 0.1463
O12: C4 0.1406, H16 0.0970
N13: O3 0.1283, C5 0.1302, C11 0.1463

Double bond: C5=N13

N13=C5 Z: O3 and C7 on the same side

SMILES: C/[N+]([O-])=C/CCO

Atoms in the order of the SMILES: C11, N13, O3, C5, C7, C4, O12

---

atom x y z
H1 0.4070 0.0656 0.0576
C2 -0.4249 -0.0842 -0.1207
H3 0.0953 -0.1724 0.1410
C4 -0.2969 0.0259 0.0852
H5 -0.3203 0.1325 0.0905
C6 0.0505 0.0601 -0.0636
H7 0.1916 0.1031 -0.1840
O8 0.0958 0.0968 -0.1860
O9 -0.0814 -0.0157 0.1765
H10 0.2703 -0.1533 0.1588
H11 0.3448 0.0121 -0.0978
H12 -0.4756 -0.1287 -0.2028
H13 -0.3277 -0.0195 0.1791
H14 0.3326 0.1837 -0.0477
P15 0.1687 0.0493 0.0778
H16 0.2011 -0.1813 -0.0022
C17 -0.3680 -0.0338 -0.0273
H18 -0.1457 0.0564 -0.1388
C19 0.1849 -0.1331 0.0941
C20 -0.1450 0.0132 0.0762
C21 -0.0831 0.0428 -0.0517
C22 0.3262 0.0801 -0.0142

Bonds of each atom but hydrogen, with their lengths:
C2: H12 0.1063, C17 0.1204
C4: H5 0.1093, H13 0.1088, C17 0.1459, C20 0.1527
C6: O8 0.1356, P15 0.1846, C21 0.1352
O8: C6 0.1356, H7 0.0960
O9: C20 0.1222
P15: C6 0.1846, C19 0.1838, C22 0.1850
C17: C2 0.1204, C4 0.1459
C19: H3 0.1085, H10 0.1090, P15 0.1838, H16 0.1089
C20: C4 0.1527, O9 0.1222, C21 0.1451
C21: C6 0.1352, H18 0.1081, C20 0.1451
C22: H1 0.1091, H11 0.1094, H14 0.1091, P15 0.1850

Double bonds: C6=C21, O9=C20
Triple bond: C2#C17

C21=C6 Z: C20 and P15 on the same side

SMILES: C#CCC(=O)/C=C(/O)P(C)C

Atoms in the order of the SMILES: C2, C17, C4, C20, O9, C21, C6, O8, P15, C19, C22

---

atom x y z
S1 -0.0355 -0.0298 -0.3925
C2 -0.0964 -0.0526 -0.1137
N3 0.0843 0.0550 -0.0310
C4 -0.0194 -0.0088 -0.2194
H5 -0.1342 0.0513 0.1756
N6 0.0872 0.0542 -0.1650
H7 -0.1882 -0.1080 -0.1199
C8 -0.0277 -0.0100 0.0018
H9 0.1461 0.1165 0.1573
H10 -0.1208 -0.1228 0.1547
H11 0.0191 -0.0524 0.3407
C12 0.0530 -0.0297 0.2398
O13 0.1178 0.0958 0.2470
C14 -0.0663 -0.0287 0.1453
H15 0.1636 0.0966 -0.2143
H16 -0.1059 0.0818 -0.4154
H17 0.1232 -0.1080 0.2092

Bonds of each atom but hydrogen, with their lengths:
S1: C4 0.1751, H16 0.1339
C2: C4 0.1379, H7 0.1074, C8 0.1410
N3: N6 0.1340, C8 0.1336
C4: S1 0.1751, C2 0.1379, N6 0.1352
N6: N3 0.1340, C4 0.1352, H15 0.1003
C8: C2 0.1410, N3 0.1336, C14 0.1498
C12: H11 0.1088, O13 0.1414, C14 0.1522, H17 0.1095
O13: H9 0.0963, C12 0.1414
C14: H5 0.1092, C8 0.1498, H10 0.1091, C12 0.1522

Aromatic bonds: C2:C4, C2:C8, N3:N6, N3:C8, C4:N6

SMILES: OCCc1cc(S)[nH]n1

Atoms in the order of the SMILES: O13, C12, C14, C8, C2, C4, S1, N6, N3

---

atom x y z
C1 -0.0007 -0.0084 -0.0903
H2 0.1021 -0.0480 0.0938
C3 0.0046 -0.0147 0.0600
Br4 -0.0278 0.1629 0.1305
O5 0.0851 -0.0557 -0.1603
H6 -0.0744 -0.0783 0.0989
H7 -0.0889 0.0423 -0.1327

Bonds of each atom but hydrogen, with their lengths:
C1: C3 0.1505, O5 0.1204, H7 0.1102
C3: C1 0.1505, H2 0.1084, Br4 0.1938, H6 0.1086
Br4: C3 0.1938
O5: C1 0.1204

Double bond: C1=O5

SMILES: O=CCBr

Atoms in the order of the SMILES: O5, C1, C3, Br4